## Calculated conformers (isolated molecules, atoms numbered as in the SMILES, hydrogens last, ±0.4 kJ/mol)

### CP(C)[C@H](C[C@H]1CCCC[C@]1(OC(N)=O)[Si](C)(C)C)c1nncs1

conformer	shape	energy above the lowest (kJ/mol)
1	C1-P2-C4-C5 -170°; P2-C4-C5-C6 57°; C4-C5-C6-C7 54°; C10-C11-O12-C13 -70°; C11-O12-C13-N14 173°; C5 on C6 equatorial; O12 on C11 axial; Si16 on C11 equatorial	0.00
2	C1-P2-C4-C5 165°; P2-C4-C5-C6 160°; C4-C5-C6-C7 13°; C10-C11-O12-C13 -80°; C11-O12-C13-N14 -177°; C5 on C6 equatorial; O12 on C11 axial; Si16 on C11 equatorial	2.02
3	C1-P2-C4-C5 -170°; P2-C4-C5-C6 61°; C4-C5-C6-C7 56°; C10-C11-O12-C13 -69°; C11-O12-C13-N14 174°; C5 on C6 equatorial; O12 on C11 axial; Si16 on C11 equatorial	3.14
4	C1-P2-C4-C5 161°; P2-C4-C5-C6 147°; C4-C5-C6-C7 61°; C10-C11-O12-C13 -151°; C11-O12-C13-N14 -177°; C5 on C6 equatorial; O12 on C11 axial; Si16 on C11 equatorial	10.28

### CP(C)[C@H](C[C@@H]1CCCC[C@]1(OC(N)=O)[Si](C)(C)C)c1nncs1

conformer	shape	energy above the lowest (kJ/mol)
1	C1-P2-C4-C5 168°; P2-C4-C5-C6 173°; C4-C5-C6-C7 -47°; C10-C11-O12-C13 -42°; C11-O12-C13-N14 -175°; C5 on C6 axial; O12 on C11 axial; Si16 on C11 equatorial	0.00
2	C1-P2-C4-C5 -173°; P2-C4-C5-C6 174°; C4-C5-C6-C7 -85°; C10-C11-O12-C13 -156°; C11-O12-C13-N14 -176°; C5 on C6 equatorial; O12 on C11 equatorial; Si16 on C11 axial	0.98
3	C1-P2-C4-C5 -81°; P2-C4-C5-C6 178°; C4-C5-C6-C7 -57°; C10-C11-O12-C13 -41°; C11-O12-C13-N14 178°; C5 on C6 axial; O12 on C11 axial; Si16 on C11 equatorial	1.45
4	C1-P2-C4-C5 175°; P2-C4-C5-C6 77°; C4-C5-C6-C7 -153°; C10-C11-O12-C13 -65°; C11-O12-C13-N14 179°; C5 on C6 equatorial; O12 on C11 equatorial; Si16 on C11 axial	1.77
5	C1-P2-C4-C5 -73°; P2-C4-C5-C6 179°; C4-C5-C6-C7 12°; C10-C11-O12-C13 -176°; C11-O12-C13-N14 -179°; C5 on C6 axial; O12 on C11 axial; Si16 on C11 equatorial	13.56

### CP(C)[C@H](CCC1CCCCC1)c1ccccc1

conformer	shape	energy above the lowest (kJ/mol)
1	C1-P2-C4-C5 77°; P2-C4-C5-C6 66°; C4-C5-C6-C7 172°; C5-C6-C7-C8 180°; P2-C4-C13-C14 -92°; C6 on C7 axial	0.00
2	C1-P2-C4-C5 83°; P2-C4-C5-C6 75°; C4-C5-C6-C7 -172°; C5-C6-C7-C8 -60°; P2-C4-C13-C14 -91°; C6 on C7 axial	0.45
3	C1-P2-C4-C5 -172°; P2-C4-C5-C6 174°; C4-C5-C6-C7 90°; C5-C6-C7-C8 -165°; P2-C4-C13-C14 57°; C6 on C7 axial	1.90
4	C1-P2-C4-C5 171°; P2-C4-C5-C6 66°; C4-C5-C6-C7 58°; C5-C6-C7-C8 177°; P2-C4-C13-C14 62°; C6 on C7 axial	2.70
5	C1-P2-C4-C5 -44°; P2-C4-C5-C6 178°; C4-C5-C6-C7 -53°; C5-C6-C7-C8 -55°; P2-C4-C13-C14 -84°; C6 on C7 axial	3.32

### CP(C)[C@H](CCc1nnno1)[C@H]1CC[C@](O)(Cl)CN(C=O)[C@H]1S

conformer	shape	energy above the lowest (kJ/mol)
1	C1-P2-C4-C5 26°; P2-C4-C5-C6 166°; C4-C5-C6-C7 84°; C5-C6-C7-N8 -118°; P2-C4-C12-C13 -51°	0.00
2	C1-P2-C4-C5 91°; P2-C4-C5-C6 61°; C4-C5-C6-C7 68°; C5-C6-C7-N8 4°; P2-C4-C12-C13 98°	0.09
3	C1-P2-C4-C5 -93°; P2-C4-C5-C6 59°; C4-C5-C6-C7 174°; C5-C6-C7-N8 -112°; P2-C4-C12-C13 63°	3.65
4	C1-P2-C4-C5 -87°; P2-C4-C5-C6 73°; C4-C5-C6-C7 63°; C5-C6-C7-N8 26°; P2-C4-C12-C13 -157°	10.28
5	C1-P2-C4-C5 -150°; P2-C4-C5-C6 108°; C4-C5-C6-C7 -178°; C5-C6-C7-N8 -114°; P2-C4-C12-C13 -179°	10.70

### CP(C)[C@H](CCc1nnno1)[C@H]1CC[C@](O)(Cl)CN(C=O)[C@@H]1S

conformer	shape	energy above the lowest (kJ/mol)
1	C1-P2-C4-C5 -57°; P2-C4-C5-C6 -47°; C4-C5-C6-C7 170°; C5-C6-C7-N8 -104°; P2-C4-C12-C13 72°; hydrogen bond O16-H···O21 2.01 Å	0.00
2	C1-P2-C4-C5 55°; P2-C4-C5-C6 170°; C4-C5-C6-C7 -174°; C5-C6-C7-N8 4°; P2-C4-C12-C13 97°; hydrogen bond O16-H···O21 2.00 Å	9.55
3	C1-P2-C4-C5 -170°; P2-C4-C5-C6 161°; C4-C5-C6-C7 -68°; C5-C6-C7-N8 -96°; P2-C4-C12-C13 91°	15.51
4	C1-P2-C4-C5 -68°; P2-C4-C5-C6 160°; C4-C5-C6-C7 -64°; C5-C6-C7-N8 -17°; P2-C4-C12-C13 72°	28.75
5	C1-P2-C4-C5 -87°; P2-C4-C5-C6 64°; C4-C5-C6-C7 -93°; C5-C6-C7-N8 -25°; P2-C4-C12-C13 70°	28.94

### CP(C)[C@H](CCc1nnno1)[C@H]1CC[C@@](O)(Cl)CN(C=O)[C@H]1S

conformer	shape	energy above the lowest (kJ/mol)
1	C1-P2-C4-C5 -158°; P2-C4-C5-C6 72°; C4-C5-C6-C7 71°; C5-C6-C7-N8 14°; P2-C4-C12-C13 174°	0.00
2	C1-P2-C4-C5 -164°; P2-C4-C5-C6 127°; C4-C5-C6-C7 -62°; C5-C6-C7-N8 94°; P2-C4-C12-C13 73°	1.87
3	C1-P2-C4-C5 -56°; P2-C4-C5-C6 92°; C4-C5-C6-C7 176°; C5-C6-C7-N8 117°; P2-C4-C12-C13 80°	9.06
4	C1-P2-C4-C5 -41°; P2-C4-C5-C6 97°; C4-C5-C6-C7 -177°; C5-C6-C7-N8 -3°; P2-C4-C12-C13 101°	9.18
5	C1-P2-C4-C5 -166°; P2-C4-C5-C6 -177°; C4-C5-C6-C7 -54°; C5-C6-C7-N8 -53°; P2-C4-C12-C13 -73°	9.62